## Conformers (calculated, isolated molecules, atoms numbered as in the SMILES, hydrogens last, machine-learned potential, ±0.4 kJ/mol)

### NC/C=C\C=C\c1ccc(N)cc1

| conformer | shape | ΔE (kJ/mol) |
| --- | --- | --- |
| 1 | H14-N1-C2-C3 62°; N1-C2-C3-C4 119°; C3-C4-C5-C6 178°; C5-C6-C7-C8 176°; C9-C10-N11-H24 -157° | 0.0 |
| 2 | H14-N1-C2-C3 168°; N1-C2-C3-C4 66°; C3-C4-C5-C6 177°; C5-C6-C7-C8 -3°; C9-C10-N11-H24 -27° | 4.5 |
| 3 | H14-N1-C2-C3 174°; N1-C2-C3-C4 129°; C3-C4-C5-C6 178°; C5-C6-C7-C8 0°; C9-C10-N11-H24 -27° | 6.1 |
| 4 | H14-N1-C2-C3 -65°; N1-C2-C3-C4 143°; C3-C4-C5-C6 36°; C5-C6-C7-C8 13°; C9-C10-N11-H24 -27° | 11.7 |
| 5 | H14-N1-C2-C3 60°; N1-C2-C3-C4 -2°; C3-C4-C5-C6 -179°; C5-C6-C7-C8 175°; C9-C10-N11-H24 25° | 12.5 |

### NC/C=C/C=C/c1ccc([N+](=O)[O-])cc1

| conformer | shape | ΔE (kJ/mol) |
| --- | --- | --- |
| 1 | H16-N1-C2-C3 175°; N1-C2-C3-C4 125°; C3-C4-C5-C6 -180°; C5-C6-C7-C8 5°; C9-C10-N11-O12 180° | 0.0 |
| 2 | H16-N1-C2-C3 173°; N1-C2-C3-C4 -7°; C3-C4-C5-C6 179°; C5-C6-C7-C8 -1°; C9-C10-N11-O12 -179° | 0.3 |
| 3 | H16-N1-C2-C3 -60°; N1-C2-C3-C4 0°; C3-C4-C5-C6 179°; C5-C6-C7-C8 -7°; C9-C10-N11-O12 -1° | 0.6 |
| 4 | H16-N1-C2-C3 -51°; N1-C2-C3-C4 117°; C3-C4-C5-C6 180°; C5-C6-C7-C8 174°; C9-C10-N11-O12 -179° | 0.7 |
| 5 | H16-N1-C2-C3 -180°; N1-C2-C3-C4 -125°; C3-C4-C5-C6 179°; C5-C6-C7-C8 -7°; C9-C10-N11-O12 -178° | 6.8 |